Vibrations, computed (isolated molecules, harmonic)

**CN(C)[C@@H]1CCS[C@H](C(=O)O)C1, C8H15NO2S**

Frequencies (harmonic, cm-1): 32, 60, 86, 113, 126, 217, 242, 253, 257, 268, 298, 315, 363, 412, 447, 488, 495, 555, 594, 635, 674, 705, 776, 829, 882, 888, 908, 979, 1022, 1054, 1069, 1082, 1089, 1120, 1124, 1146, 1167, 1188, 1193, 1232, 1252, 1276, 1295, 1315, 1330, 1335, 1361, 1389, 1410, 1420, 1446, 1472, 1474, 1478, 1489, 1492, 1506, 1514, 1527, 1814, 2954, 2964, 2999, 3036, 3040, 3042, 3048, 3070, 3080, 3094, 3104, 3107, 3117, 3132, 3768
Zero-point energy: 6.294 eV
Entropy at 298.15 K (vibrations below 60 cm^-1 counted as 60): 467.3 J/(mol K)
Rotational constants (GHz): 1.219, 0.545, 0.425

**FC(F)[C@@H]1CCCCC[C@@H]1COc1nnn[nH]1, C10H16F2N4O**

Frequencies (harmonic, cm-1): 29, 42, 56, 90, 98, 122, 150, 152, 189, 262, 267, 281, 298, 324, 365, 403, 431, 443, 502, 509, 528, 551, 590, 649, 715, 718, 750, 754, 780, 843, 879, 910, 937, 978, 982, 989, 1031, 1047, 1049, 1056, 1064, 1077, 1090, 1108, 1125, 1136, 1150, 1168, 1197, 1209, 1241, 1265, 1278, 1285, 1301, 1313, 1320, 1335, 1362, 1373, 1384, 1389, 1394, 1395, 1402, 1409, 1417, 1443, 1447, 1487, 1490, 1494, 1495, 1507, 1510, 1518, 1637, 3010, 3024, 3030, 3031, 3035, 3040, 3063, 3067, 3075, 3079, 3084, 3086, 3089, 3106, 3152, 3682
Zero-point energy: 7.477 eV
Entropy at 298.15 K (vibrations below 60 cm^-1 counted as 60): 521.2 J/(mol K)
Rotational constants (GHz): 0.733, 0.329, 0.254

**FC(F)[C@@H]1CCCCC[C@H]1COc1nnn[nH]1, C10H16F2N4O**

Frequencies (harmonic, cm-1): 30, 39, 58, 64, 87, 133, 167, 172, 216, 241, 255, 299, 326, 336, 346, 372, 407, 482, 501, 517, 532, 566, 599, 702, 714, 718, 750, 779, 813, 851, 876, 900, 933, 954, 980, 986, 1009, 1033, 1045, 1055, 1062, 1076, 1087, 1092, 1134, 1135, 1155, 1177, 1191, 1203, 1229, 1260, 1282, 1286, 1300, 1304, 1320, 1341, 1366, 1381, 1384, 1391, 1398, 1402, 1405, 1410, 1422, 1426, 1449, 1486, 1490, 1492, 1492, 1500, 1503, 1512, 1638, 3010, 3015, 3017, 3021, 3036, 3046, 3049, 3068, 3070, 3074, 3078, 3079, 3096, 3102, 3137, 3677
Zero-point energy: 7.476 eV
Entropy at 298.15 K (vibrations below 60 cm^-1 counted as 60): 522.1 J/(mol K)
Rotational constants (GHz): 0.716, 0.296, 0.228